Calculated bond dissociation enthalpies (isolated molecules, 298.15 K, some bonds left out, machine-learned potential, ±2 kJ/mol)

**Sc1cccc(C=CCBr)c1**

bond	radicals formed	bond dissociation enthalpy (kJ/mol)
C-S	sulfanyl radical ([SH]) + BrCC=Cc1c[c]ccc1	367
C-C	Sc1c[c]ccc1 + [CH]=CCBr	491
C-C	[CH]=Cc1cccc(S)c1 + [CH2]Br	423
C-Br	[CH2]C=Cc1cccc(S)c1 + bromine atom ([Br])	217
S-H	[S]c1cccc(C=CCBr)c1 + hydrogen atom ([H])	337
C-H	Sc1[c]ccc(C=CCBr)c1 + hydrogen atom ([H])	474
C-H	Sc1c[c]cc(C=CCBr)c1 + hydrogen atom ([H])	471
C-H	Sc1cc[c]c(C=CCBr)c1 + hydrogen atom ([H])	472
C-H	Sc1cccc([C]=CCBr)c1 + hydrogen atom ([H])	438
C-H	Sc1cccc(C=[C]CBr)c1 + hydrogen atom ([H])	448
C-H	Sc1cccc(C=C[CH]Br)c1 + hydrogen atom ([H])	341
C-H	Sc1[c]c(C=CCBr)ccc1 + hydrogen atom ([H])	470

**C1COC2CC2C1**

bond	radicals formed	bond dissociation enthalpy (kJ/mol)
C-H	[CH]1COC2CC2C1 + hydrogen atom ([H])	415
C-H	[CH]1CCC2CC2O1 + hydrogen atom ([H])	397
C-H	C1CO[C]2CC2C1 + hydrogen atom ([H])	429
C-H	[CH]1C2CCCOC12 + hydrogen atom ([H])	453
C-H	C1COC2C[C]2C1 + hydrogen atom ([H])	440
C-H	[CH]1CCOC2CC12 + hydrogen atom ([H])	398

**c1ccc(-c2ccncn2)cc1**

bond	radicals formed	bond dissociation enthalpy (kJ/mol)
C-C	phenyl radical ([c]1ccccc1) + [c]1ccncn1	477
C-H	[c]1ccc(-c2ccncn2)cc1 + hydrogen atom ([H])	473
C-H	[c]1cccc(-c2ccncn2)c1 + hydrogen atom ([H])	472
C-H	[c]1ccccc1-c1ccncn1 + hydrogen atom ([H])	467
C-H	[c]1cncnc1-c1ccccc1 + hydrogen atom ([H])	471
C-H	[c]1cc(-c2ccccc2)ncn1 + hydrogen atom ([H])	447
C-H	[c]1nccc(-c2ccccc2)n1 + hydrogen atom ([H])	454

**C=CCSC=COC(C)=O**

bond	radicals formed	bond dissociation enthalpy (kJ/mol)
C-C	vinyl radical ([CH]=C) + [CH2]SC=COC(C)=O	394
C-S	allyl radical ([CH2]C=C) + CC(=O)OC=C[S]	215
C-S	C=CC[S] + [CH]=COC(C)=O	373
C-O	[CH]=CSCC=C + CC([O])=O	419
C-O	C=CCSC=C[O] + acetyl radical (C[C]=O)	279
C-C	C=CCSC=CO[C]=O + methyl radical ([CH3])	401
C-H	[CH]=CCSC=COC(C)=O + hydrogen atom ([H])	466
C-H	C=[C]CSC=COC(C)=O + hydrogen atom ([H])	454
C-H	C=C[CH]SC=COC(C)=O + hydrogen atom ([H])	350
C-H	C=CCS[C]=COC(C)=O + hydrogen atom ([H])	440
C-H	C=CCSC=[C]OC(C)=O + hydrogen atom ([H])	472
C-H	[CH2]C(=O)OC=CSCC=C + hydrogen atom ([H])	415

**N#Cc1cc(C=O)oc1C#N**

bond	radicals formed	bond dissociation enthalpy (kJ/mol)
C-C	[C]#N + N#Cc1[c]cc(C=O)o1	570
C-C	N#Cc1c[c]oc1C#N + formyl radical ([CH]=O)	438
C-C	N#Cc1[c]oc(C=O)c1 + [C]#N	564
C-H	N#Cc1[c]c(C=O)oc1C#N + hydrogen atom ([H])	517
C-H	N#Cc1cc([C]=O)oc1C#N + hydrogen atom ([H])	387

**CC(C)CCCCF**

bond	radicals formed	bond dissociation enthalpy (kJ/mol)
C-C	methyl radical ([CH3]) + C[CH]CCCCF	368
C-C	isopropyl radical (C[CH]C) + [CH2]CCCF	365
C-C	[CH2]C(C)C + [CH2]CCF	372
C-C	[CH2]CC(C)C + [CH2]CF	376
C-C	[CH2]CCC(C)C + [CH2]F	385
C-F	[CH2]CCCC(C)C + fluorine atom ([F])	474
C-H	[CH2]C(C)CCCCF + hydrogen atom ([H])	426
C-H	C[C](C)CCCCF + hydrogen atom ([H])	405
C-H	CC(C)[CH]CCCF + hydrogen atom ([H])	414
C-H	CC(C)C[CH]CCF + hydrogen atom ([H])	413
C-H	CC(C)CC[CH]CF + hydrogen atom ([H])	418
C-H	CC(C)CCC[CH]F + hydrogen atom ([H])	417

**CC(=O)OCN=CN**

bond	radicals formed	bond dissociation enthalpy (kJ/mol)
C-C	methyl radical ([CH3]) + NC=NCO[C]=O	392
C-O	acetyl radical (C[C]=O) + NC=NC[O]	411
C-O	CC([O])=O + [CH2]N=CN	337
C-N	[CH2]OC(C)=O + [N]=CN	347
C-N	[CH]=NCOC(C)=O + amino radical ([NH2])	422
C-H	[CH2]C(=O)OCN=CN + hydrogen atom ([H])	412
C-H	CC(=O)O[CH]N=CN + hydrogen atom ([H])	372
C-H	CC(=O)OCN=[C]N + hydrogen atom ([H])	423
N-H	CC(=O)OCN=C[NH] + hydrogen atom ([H])	423

**C=CC1C=CC(Br)C=C1**

bond	radicals formed	bond dissociation enthalpy (kJ/mol)
C-Br	C=CC1C=C[CH]C=C1 + bromine atom ([Br])	202
C-H	[CH]=CC1C=CC(Br)C=C1 + hydrogen atom ([H])	465
C-H	C=[C]C1C=CC(Br)C=C1 + hydrogen atom ([H])	457
C-H	C=CC1[C]=CC(Br)C=C1 + hydrogen atom ([H])	464
C-H	C=CC1C=[C]C(Br)C=C1 + hydrogen atom ([H])	467
C-H	C=CC1C=C[C](Br)C=C1 + hydrogen atom ([H])	325